Geometry (calculated, gas phase, Å, at the energy minimum)

23
C6H12BrNO2S
O -1.0990 -1.1757 1.6750
C -1.2786 -1.2126 -2.3848
H -1.8741 -1.6542 -1.5885
H -1.0955 -1.9685 -3.1467
Br 0.9579 2.4139 2.8653
H 1.3070 -0.0263 2.6589
H -1.8247 -0.3962 -2.8504
S -0.9539 0.2303 2.1455
H 1.9996 -1.3879 0.6462
C -1.6190 1.2825 0.8519
C 1.6392 -0.6400 -0.0605
H 2.4955 1.1169 0.8060
H 2.3770 -0.5315 -0.8518
H -0.2703 -1.5191 -0.0459
H 0.9946 1.4199 -0.0374
O 0.7494 0.0459 -2.5745
N 0.4266 -1.1318 -0.6681
H -2.6967 1.1454 0.8880
C 0.0520 -0.6946 -1.8971
C 1.4946 0.7185 0.6301
H -1.2311 0.9672 -0.1129
H -1.3664 2.3193 1.0627
C 0.8158 0.6785 1.9892
SMILES: CC(=O)NCC[C@@H](Br)[S@@](C)=O